Calculated positions (Å) and forces (kJ/mol/Å, ±0.9), one bond to hydrogen stretched or pressed. Atoms in the order of the SMILES, hydrogens last

molecule	bond	relaxed length (Å)	length (Å)	force on H, away from its neighbour (kJ/mol/Å)	energy above the relaxed shape (kJ/mol)
COc1ccc(C(=O)C(=O)NC(C)=O)cc1	C1–H18	1.085	1.193	-264.2	15.9

COc1ccc(C(=O)C(=O)NC(C)=O)cc1:

Positions:
C1 -4.846 -0.923 1.386
O2 -4.456 0.106 0.490
C3 -3.139 0.223 0.218
C4 -2.149 -0.594 0.756
C5 -0.818 -0.383 0.411
C6 -0.462 0.639 -0.470
C7 0.913 0.927 -0.911
O8 1.158 1.782 -1.744
C9 2.128 0.157 -0.328
O10 2.054 -0.646 0.577
N11 3.276 0.527 -0.972
C12 4.593 0.090 -0.771
C13 4.840 -0.960 0.266
O14 5.463 0.581 -1.450
C15 -1.477 1.452 -1.006
C16 -2.795 1.252 -0.668
H17 -4.386 -0.785 2.364
H18 -6.032 -0.835 1.485
H19 -4.583 -1.905 0.992
H20 -2.393 -1.392 1.438
H21 -0.055 -1.015 0.835
H22 3.159 1.239 -1.682
H23 5.901 -1.188 0.258
H24 4.251 -1.850 0.056
H25 4.528 -0.607 1.246
H26 -1.201 2.241 -1.690
H27 -3.582 1.872 -1.072

Forces:
C1 -236.1 22.8 14.5
O2 -9.4 -4.9 5.0
C3 -1.0 1.1 0.2
C4 1.4 -0.5 -0.3
C5 2.0 -2.5 1.6
C6 1.7 1.4 -2.1
C7 -0.2 0.8 0.3
O8 -0.7 -0.9 0.7
C9 2.6 -4.1 2.7
O10 -0.8 2.8 -2.8
N11 -4.5 1.5 0.1
C12 -2.5 -2.0 2.5
C13 2.4 -1.1 1.1
O14 4.3 2.2 -3.2
C15 -0.4 0.3 0.4
C16 -0.3 -0.5 0.2
H17 -8.5 2.3 1.7
H18 262.5 -20.6 -21.6
H19 -9.2 1.4 -0.5
H20 -0.3 -0.8 0.6
H21 -1.0 1.0 -0.6
H22 0.4 -0.2 -0.2
H23 -2.2 0.5 0.3
H24 0.1 0.0 0.3
H25 0.0 -0.2 -0.8
H26 -0.2 0.1 -0.4
H27 -0.2 0.0 0.3